**Calculated bond lengths and angles (gas phase, atoms numbered as in the SMILES, hydrogens last)**

C=C[C@H]1CC[C@@H](C(=O)OC)C1:

bond: length (Å)
C1=C2: 1.332
C2-C3: 1.492
C3-C4: 1.531
C4-C5: 1.525
C5-C6: 1.555
C6-C7: 1.506
C7=O8: 1.206
C7-O9: 1.345
O9-C10: 1.432
C6-C11: 1.541
C11-C3: 1.538

angle: value (degrees)
C1-C2-C3: 124.9
C2-C3-C4: 114.2
C2-C3-C11: 113.1
C4-C3-C11: 102.2
C3-C4-C5: 103.0
C4-C5-C6: 104.3
C5-C6-C7: 108.7
C5-C6-C11: 105.3
C7-C6-C11: 112.2
C6-C7-O8: 125.8
C6-C7-O9: 111.2
O8-C7-O9: 123.0
C7-O9-C10: 114.4
C6-C11-C3: 106.3

C=C[C@H]1CC[C@@H](C2CC2)C1:

bond: length (Å)
C1=C2: 1.333
C2-C3: 1.492
C3-C4: 1.548
C4-C5: 1.544
C5-C6: 1.536
C6-C7: 1.501
C7-C8: 1.501
C8-C9: 1.506
C6-C10: 1.527
C10-C3: 1.531
C9-C7: 1.502

angle: value (degrees)
C1-C2-C3: 125.0
C2-C3-C4: 113.3
C2-C3-C10: 114.2
C4-C3-C10: 103.3
C3-C4-C5: 106.2
C4-C5-C6: 105.8
C5-C6-C7: 114.1
C5-C6-C10: 102.8
C7-C6-C10: 114.8
C6-C7-C8: 119.7
C6-C7-C9: 119.5
C8-C7-C9: 60.2
C7-C8-C9: 59.9
C8-C9-C7: 59.9

C=C[C@H]1CC[C@@H](CC#N)C1:

bond: length (Å)
C1=C2: 1.332
C2-C3: 1.492
C3-C4: 1.537
C4-C5: 1.542
C5-C6: 1.545
C6-C7: 1.530
C7-C8: 1.464
C8#N9: 1.156
C6-C10: 1.528
C10-C3: 1.530

angle: value (degrees)
C1-C2-C3: 124.9
C2-C3-C4: 113.6
C2-C3-C10: 114.1
C4-C3-C10: 101.9
C3-C4-C5: 105.6
C4-C5-C6: 105.8
C5-C6-C7: 114.0
C5-C6-C10: 104.7
C7-C6-C10: 114.4
C6-C7-C8: 111.9
C7-C8-N9: 178.3
C6-C10-C3: 103.3

C=C[C@H]1CC[C@H](CCO)C1:

bond: length (Å)
C1=C2: 1.332
C2-C3: 1.493
C3-C4: 1.542
C4-C5: 1.524
C5-C6: 1.527
C6-C7: 1.520
C7-C8: 1.513
C8-O9: 1.424
C6-C10: 1.537
C10-C3: 1.555

angle: value (degrees)
C1-C2-C3: 125.1
C2-C3-C4: 112.9
C2-C3-C10: 113.1
C4-C3-C10: 104.6
C3-C4-C5: 104.2
C4-C5-C6: 102.6
C5-C6-C7: 114.3
C5-C6-C10: 103.3
C7-C6-C10: 114.3
C6-C7-C8: 113.4
C7-C8-O9: 108.0
C6-C10-C3: 106.6

C=C[C@H]1CC[C@@H](NC(C)=O)C1:

bond: length (Å)
C1=C2: 1.332
C2-C3: 1.491
C3-C4: 1.547
C4-C5: 1.544
C5-C6: 1.531
C6-N7: 1.445
N7-C8: 1.358
C8-C9: 1.509
C8=O10: 1.219
C6-C11: 1.526
C11-C3: 1.529

angle: value (degrees)
C1-C2-C3: 124.9
C2-C3-C4: 113.4
C2-C3-C11: 114.2
C4-C3-C11: 103.1
C3-C4-C5: 106.2
C4-C5-C6: 105.2
C5-C6-N7: 112.4
C5-C6-C11: 103.7
N7-C6-C11: 115.5
C6-N7-C8: 121.7
N7-C8-C9: 115.8
N7-C8-O10: 122.2
C9-C8-O10: 122.1
C6-C11-C3: 102.2